# Computed electron affinities of radicals (isolated molecules, 298.15 K, ±2 kJ/mol)

radical,anion,electron affinity (kJ/mol)
CCc1ccc2cc([NH])oc2c1,CCc1ccc2cc([NH-])oc2c1,172.6